## Computed isomers (gas phase, 298.15 K)

### C11H14 (±0.5 kcal/mol)

isomer: relative enthalpy (kcal/mol)
- CCC/C=C/c1ccccc1: 2.3
- C/C=C/CCc1ccccc1: 4.0
- CC/C=C/c1ccc(C)cc1: 0.0
- C/C=C/Cc1ccc(C)cc1: 1.9
- CC/C=C/Cc1ccccc1: 4.5

### C3H7BrSi (±0.15 kcal/mol)

- [SiH3]/C=C\CBr: 1.5
- [SiH3]/C=C/CBr: 0.0

### C7H13F2NO2 (±0.5 kcal/mol)

- C[C@H](CC(F)F)OC(=O)CCN: 3.1
- COCC/C(=N\CC(F)F)OC: 39.3
- N[C@H]1CCCC(O)(O)[C@H]1C(F)F: 0.0
- CC(=O)O[C@H](CN(C)C)C(F)F: 18.2
- CN(C)CC(=O)C[C@H](O)C(F)F: 28.0
- COCC/N=C(\CC(F)F)OC: 39.3

### C10H16N2O3 (±0.7 kcal/mol)

- O=[N+]([O-])[C@]12CCCC[C@@]1(/C=N/O)CCC2: 96.2
- O=C(O)N1CC[C@H]2O[C@H]3CNC[C@H]3[C@@H]2C1: 0.0
- C[C@H]1CC[C@@H]1C(=O)N[C@@H]1CCON1C=O: 52.9
- C#CON[C@H]1CC[C@@]2(NO)OCC[C@H]2C1: 136.2
- C=C[C@H](NC(C)=O)OC/C=C\NC(C)=O: 17.9

### C11H17N (±0.5 kcal/mol)

- C#CCCN(C)/C=C/C1CCC1: 85.1
- C=C(C)/C=C/C=C/C=C/N(C)C: 51.8
- CCC[C@H](N)c1ccc(C)cc1: 1.2
- CC[C@H](N)Cc1ccc(C)cc1: 0.0
- C[C@H](CCN)Cc1ccccc1: 5.0
- CC#CCN(C)/C=C/C1CCC1: 82.6
- NC/C=C/C=C/C=C/C1CCC1: 57.7
- C=CC/C=C/C=C/C=C/N(C)C: 59.5
- C[C@H](CN(C)C)c1ccccc1: 15.7
- C[C@H](Cc1ccccc1)N(C)C: 15.9
- C[C@H](CN)CCc1ccccc1: 5.2
- CN(C)/C=C/C=C/C=C/C1CC1: 65.4

### C6H11N3O4 (±0.2 kcal/mol)

- CO/C(C[N+](=O)[O-])=N/CNC(C)=O: 0.0
- CO/C(C[N+](=O)[O-])=N\CNC(C)=O: 6.2